Vibrations (computed, gas phase, harmonic):

O[C@H]1C[C@H](S)CC[C@@H]1C(F)(F)F, C7H11F3OS:

Vibrational wavenumbers, cm⁻¹: 51, 61, 122, 166, 183, 200, 240, 292, 303, 335, 344, 365, 420, 439, 458, 498, 558, 580, 620, 680, 733, 805, 859, 867, 923, 935, 968, 1000, 1060, 1088, 1095, 1103, 1128, 1155, 1175, 1212, 1219, 1248, 1283, 1295, 1302, 1328, 1346, 1369, 1374, 1387, 1400, 1421, 1451, 1486, 1497, 1506, 2706, 3026, 3033, 3036, 3053, 3061, 3084, 3092, 3097, 3111, 3855
Zero-point energy: 113.1 kcal/mol
Entropy at 298.15 K (vibrations below 60 cm^-1 counted as 60): 447.9 J/(mol K)
Rotational constants (GHz): 1.339, 0.533, 0.474

C=C/C=C(\C(=O)C(=O)O)c1ccc(N)cc1, C12H11NO3:

Vibrational wavenumbers, cm⁻¹: 38, 48, 52, 62, 90, 134, 153, 169, 214, 278, 292, 294, 321, 357, 374, 409, 416, 432, 495, 521, 575, 597, 624, 641, 660, 675, 714, 739, 746, 826, 828, 842, 846, 927, 943, 947, 952, 964, 971, 1021, 1033, 1093, 1096, 1148, 1202, 1211, 1230, 1290, 1310, 1313, 1327, 1358, 1366, 1407, 1453, 1473, 1558, 1618, 1629, 1656, 1667, 1676, 1719, 1844, 3147, 3149, 3160, 3173, 3183, 3192, 3200, 3248, 3569, 3661, 3672
Zero-point energy: 130.4 kcal/mol
Entropy at 298.15 K (vibrations below 60 cm^-1 counted as 60): 516.8 J/(mol K)
Rotational constants (GHz): 0.752, 0.356, 0.269

COCC(=O)[C@H]1CCO1, C6H10O3:

Vibrational wavenumbers, cm⁻¹: 11, 53, 75, 136, 164, 210, 237, 300, 412, 472, 514, 611, 765, 816, 851, 926, 960, 965, 986, 1031, 1055, 1108, 1170, 1174, 1182, 1196, 1219, 1244, 1260, 1268, 1311, 1353, 1356, 1405, 1446, 1482, 1498, 1502, 1523, 1539, 1784, 2990, 3006, 3048, 3057, 3085, 3091, 3099, 3111, 3149, 3166
Zero-point energy: 99.2 kcal/mol
Entropy at 298.15 K (vibrations below 60 cm^-1 counted as 60): 408.5 J/(mol K)
Rotational constants (GHz): 3.887, 0.923, 0.821